Computed bond dissociation enthalpies (gas phase, 298.15 K, ±2 kJ/mol):

OB(O)CF

bond,radicals formed,bond dissociation enthalpy (kJ/mol)
B-O,[OH] + O[B]CF,630
O-H,[O]B(O)CF + [H],489
C-F,[CH2]B(O)O + [F],445
C-B,O[B]O + [CH2]F,434
C-H,OB(O)[CH]F + [H],390

COCn1nnc(Oc2cc3oncc3c(C)n2)n1

bond,radicals formed,bond dissociation enthalpy (kJ/mol)
C-H,COCn1nnc(Oc2[c]c3oncc3c(C)n2)n1 + [H],495
C-H,COCn1nnc(Oc2cc3on[c]c3c(C)n2)n1 + [H],487
C-C,COCn1nnc(Oc2cc3oncc3[c]n2)n1 + [CH3],429
C-H,[CH2]OCn1nnc(Oc2cc3oncc3c(C)n2)n1 + [H],411
C-H,CO[CH]n1nnc(Oc2cc3oncc3c(C)n2)n1 + [H],404
C-O,COCn1n[c]nn1 + Cc1nc([O])cc2oncc12,388
C-N,[CH2]OC + Cc1nc(OC2=N[N]N=N2)cc2oncc12,386
C-H,[CH2]c1nc(Oc2nnn(COC)n2)cc2oncc12 + [H],376
C-O,[CH3] + Cc1nc(Oc2nnn(C[O])n2)cc2oncc12,360
C-O,COCn1nnc([O])n1 + Cc1n[c]cc2oncc12,350
C-O,C[O] + [CH2]n1nnc(Oc2cc3oncc3c(C)n2)n1,343

CC(=O)OCC(=O)S

bond,radicals formed,bond dissociation enthalpy (kJ/mol)
C-H,[CH2]C(=O)OCC(=O)S + [H],415
C-O,C[C]=O + [O]CC(=O)S,415
C-C,[CH3] + O=[C]OCC(=O)S,404
C-H,CC(=O)O[CH]C(=O)S + [H],378
S-H,CC(=O)OCC(=O)[S] + [H],372
C-O,CC([O])=O + [CH2]C(=O)S,341
C-C,[CH2]OC(C)=O + O=[C]S,328
C-S,CC(=O)OC[C]=O + [SH],311

O=[N+]([O-])c1cnco1

bond,radicals formed,bond dissociation enthalpy (kJ/mol)
C-H,O=[N+]([O-])c1[c]nco1 + [H],507
C-H,O=[N+]([O-])c1cn[c]o1 + [H],503
C-N,O=[N+][O-] + [c]1cnco1,309

OCCc1ccccn1

bond,radicals formed,bond dissociation enthalpy (kJ/mol)
C-H,OCCc1cc[c]cn1 + [H],476
C-H,OCCc1[c]cccn1 + [H],473
C-H,OCCc1c[c]ccn1 + [H],468
C-H,OCCc1ccc[c]n1 + [H],451
O-H,[O]CCc1ccccn1 + [H],449
C-C,[CH2]CO + [c]1ccccn1,428
C-O,[OH] + [CH2]Cc1ccccn1,407
C-H,O[CH]Cc1ccccn1 + [H],392
C-H,OC[CH]c1ccccn1 + [H],376
C-C,[CH2]O + [CH2]c1ccccn1,329

COC(=O)C1CC(N)OC1=O

bond,radicals formed,bond dissociation enthalpy (kJ/mol)
N-H,COC(=O)C1CC([NH])OC1=O + [H],440
C-O,C[O] + NC1CC([C]=O)C(=O)O1,430
C-H,COC(=O)C1[CH]C(N)OC1=O + [H],422
C-H,[CH2]OC(=O)C1CC(N)OC1=O + [H],422
C-H,COC(=O)C1C[C](N)OC1=O + [H],411
C-H,COC(=O)[C]1CC(N)OC1=O + [H],393
C-N,COC(=O)C1C[CH]OC1=O + [NH2],390
C-O,[CH3] + NC1CC(C([O])=O)C(=O)O1,379
C-C,CO[C]=O + NC1C[CH]C(=O)O1,366